Calculated heats of reaction (gas phase, 298.15 K, ±0.04 eV):

reaction: ΔH (eV)
- COC(=O)c1ccc2cc(C(C)C)oc2c1 + chlorine (ClCl) ⇌ COC(=O)c1ccc2cc(C(C)(C)Cl)oc2c1 + hydrogen chloride (Cl): -1.306
- COC(=O)c1ccc2cc(C(C)C)oc2c1 + chlorine (ClCl) ⇌ CC(C)c1cc2ccc(C(=O)OCCl)cc2o1 + hydrogen chloride (Cl): -1.160
- COC(=O)c1ccc2cc(C(C)C)oc2c1 + chlorine (ClCl) ⇌ COC(=O)c1ccc2cc(C(C)C)oc2c1Cl + hydrogen chloride (Cl): -0.970
- COC(=O)c1ccc2cc(C(C)C)oc2c1 + nitric acid (O[N+](=O)[O-]) ⇌ COC(=O)c1cc([N+](=O)[O-])c2cc(C(C)C)oc2c1 + water (O): -1.300
- Cc1cc(Cc2ccccc2)on1 + chlorine (ClCl) ⇌ Cc1cc(C(Cl)c2ccccc2)on1 + hydrogen chloride (Cl): -1.117
- Cc1cc(Cc2ccccc2)on1 + chlorine (ClCl) ⇌ ClCc1cc(Cc2ccccc2)on1 + hydrogen chloride (Cl): -1.101
- Cc1cc(Cc2ccccc2)on1 + nitric acid (O[N+](=O)[O-]) ⇌ Cc1cc(Cc2ccc([N+](=O)[O-])cc2)on1 + water (O): -1.287
- Cc1cc(Cc2ccccc2)on1 + methane (C) ⇌ Cc1cc(C)on1 + toluene (Cc1ccccc1): 0.097
- Fc1cnc(-c2ccccc2)nc1 + nitric acid (O[N+](=O)[O-]) ⇌ O=[N+]([O-])c1nc(-c2ccccc2)ncc1F + water (O): -0.939
- Fc1cnc(-c2ccccc2)nc1 + nitric acid (O[N+](=O)[O-]) ⇌ O=[N+]([O-])c1ccc(-c2ncc(F)cn2)cc1 + water (O): -1.315
- Fc1cnc(-c2ccccc2)nc1 + chlorine (ClCl) ⇌ Fc1cnc(-c2ccc(Cl)cc2)nc1 + hydrogen chloride (Cl): -1.284
- Fc1cnc(-c2ccccc2)nc1 + chlorine (ClCl) ⇌ Fc1cnc(-c2ccccc2)nc1Cl + hydrogen chloride (Cl): -1.261